Conformers, calculated (gas phase, atoms numbered as in the SMILES, hydrogens last, ±0.1 kcal/mol)

**C[C@H]1CC[C@@H](NS(=O)(=O)c2ccc3c(c2)CCOC3)CN1**

conformer: shape | energy above the lowest (kcal/mol)
1: C4-C5-N6-S7 -165°; C5-N6-S7-O8 155°; N6-S7-C10-C11 -45°; C1 on C2 equatorial; N6 on C5 axial | 0.00
2: C4-C5-N6-S7 -122°; C5-N6-S7-O8 -52°; N6-S7-C10-C11 82°; C1 on C2 axial; N6 on C5 equatorial | 1.06
3: C4-C5-N6-S7 -134°; C5-N6-S7-O8 -48°; N6-S7-C10-C11 -95°; C1 on C2 axial; N6 on C5 equatorial | 1.39
4: C4-C5-N6-S7 -150°; C5-N6-S7-O8 -32°; N6-S7-C10-C11 69°; C1 on C2 axial; N6 on C5 equatorial | 1.64
5: C4-C5-N6-S7 -150°; C5-N6-S7-O8 -30°; N6-S7-C10-C11 -108°; C1 on C2 axial; N6 on C5 equatorial | 1.89

**C[C@@H]1CC[C@H](NS(=O)(=O)c2nnon2)CC1**

1: C4-C5-N6-S7 154°; C5-N6-S7-O8 -171°; N6-S7-C10-N11 53°; C1 on C2 equatorial; N6 on C5 axial | 0.00
2: C4-C5-N6-S7 97°; C5-N6-S7-O8 -176°; N6-S7-C10-N11 -173°; C1 on C2 equatorial; N6 on C5 axial | 0.08
3: C4-C5-N6-S7 149°; C5-N6-S7-O8 -161°; N6-S7-C10-N11 -165°; C1 on C2 equatorial; N6 on C5 axial | 0.83

**C[C@@H]1CC[C@@H](NS(=O)(=O)c2nnon2)CC1**

1: C4-C5-N6-S7 -140°; C5-N6-S7-O8 -39°; N6-S7-C10-N11 -174°; C1 on C2 equatorial; N6 on C5 equatorial | 0.00
2: C4-C5-N6-S7 -110°; C5-N6-S7-O8 -43°; N6-S7-C10-N11 62°; C1 on C2 equatorial; N6 on C5 equatorial | 0.15
3: C4-C5-N6-S7 -167°; C5-N6-S7-O8 162°; N6-S7-C10-N11 164°; C1 on C2 equatorial; N6 on C5 equatorial | 0.88
4: C4-C5-N6-S7 -106°; C5-N6-S7-O8 -41°; N6-S7-C10-N11 58°; C1 on C2 axial; N6 on C5 axial | 2.58
5: C4-C5-N6-S7 -88°; C5-N6-S7-O8 -24°; N6-S7-C10-N11 -165°; C1 on C2 axial; N6 on C5 axial | 3.16

**C[C@H]1CC[C@H](O)[C@H](P(C)C)C1**

1: C4-C5-O6-H21 -168°; C5-C7-P8-C9 177°; C1 on C2 axial; O6 on C5 axial; P8 on C7 equatorial | 0.00
2: C4-C5-O6-H21 -44°; C5-C7-P8-C9 97°; C1 on C2 equatorial; O6 on C5 equatorial; P8 on C7 axial | 0.61
3: C4-C5-O6-H21 160°; C5-C7-P8-C9 -100°; C1 on C2 axial; O6 on C5 axial; P8 on C7 equatorial | 1.62
4: C4-C5-O6-H21 -78°; C5-C7-P8-C9 152°; C1 on C2 equatorial; O6 on C5 equatorial; P8 on C7 axial | 1.71
5: C4-C5-O6-H21 52°; C5-C7-P8-C9 30°; C1 on C2 axial; O6 on C5 axial; P8 on C7 equatorial | 2.57

**C[C@H]1CC[C@H](O)[C@@H](P(C)C)C1**

1: C4-C5-O6-H21 -169°; C5-C7-P8-C9 90°; C1 on C2 equatorial; O6 on C5 equatorial; P8 on C7 equatorial | 0.00
2: C4-C5-O6-H21 160°; C5-C7-P8-C9 164°; C1 on C2 equatorial; O6 on C5 equatorial; P8 on C7 equatorial | 1.35
3: C4-C5-O6-H21 -56°; C5-C7-P8-C9 -72°; C1 on C2 equatorial; O6 on C5 equatorial; P8 on C7 equatorial | 2.49
4: C4-C5-O6-H21 173°; C5-C7-P8-C9 31°; C1 on C2 equatorial; O6 on C5 equatorial; P8 on C7 equatorial | 3.66
5: C4-C5-O6-H21 53°; C5-C7-P8-C9 79°; C1 on C2 equatorial; O6 on C5 equatorial; P8 on C7 equatorial | 3.69

**C[C@H]1CC[C@@H](O)[C@H](P(C)C)C1**

1: C4-C5-O6-H21 169°; C5-C7-P8-C9 -90°; C1 on C2 axial; O6 on C5 equatorial; P8 on C7 equatorial | 0.00
2: C4-C5-O6-H21 -52°; C5-C7-P8-C9 -80°; C1 on C2 axial; O6 on C5 equatorial; P8 on C7 equatorial | 3.71
3: C4-C5-O6-H21 -61°; C5-C7-P8-C9 164° | 4.81
4: C4-C5-O6-H21 -162°; C5-C7-P8-C9 -169° | 4.84
5: C4-C5-O6-H21 -57°; C5-C7-P8-C9 161° | 5.05